Computed geometry (isolated molecules, Å, at the energy minimum):

**NC[C@@]1(CCO)CCCSC1, C8H17NOS**

28
NC[C@@]1(CCO)CCCSC1
H -0.130 1.933 0.370
C 0.804 0.054 -1.202
H -1.549 0.082 2.313
H -1.593 1.086 -0.097
H -0.755 1.126 -2.254
H -1.347 -1.631 0.929
H -2.047 1.748 2.073
H -0.367 -1.842 -2.872
H 0.495 0.450 -3.285
N 2.038 0.521 1.518
H -1.638 -0.807 -3.527
C 1.147 -0.594 1.183
C -0.719 1.030 0.554
C -1.194 1.073 2.001
C 0.093 -0.209 0.137
H 1.467 -0.794 -1.413
C -0.987 -0.965 -2.668
C -0.811 -1.444 -0.002
O -0.215 1.544 2.908
H 1.689 -1.471 0.812
H 0.643 -0.890 2.105
H -0.196 -2.324 -0.207
H 2.725 0.223 2.199
S -2.081 -1.329 -1.279
C -0.118 0.253 -2.402
H 0.655 1.410 2.502
H 2.553 0.828 0.704
H 1.439 0.937 -1.102

Rotational constants (GHz): 1.551, 0.650, 0.562

**NC[C@@]1(CCl)CCCC[C@H]1C(N)=O, C9H17ClN2O**

30
NC[C@@]1(CCl)CCCC[C@H]1C(N)=O
H 1.231 -3.179 0.963
N 0.492 -2.532 1.198
C 0.788 0.987 -1.496
H -2.236 -0.964 0.802
H 1.116 -0.273 2.202
H 0.533 1.658 -2.317
H -0.315 -3.097 1.424
C 1.852 1.615 -0.605
H 1.116 -1.568 -0.540
H 0.497 1.328 1.805
N -2.813 0.578 -1.387
C -0.206 -0.236 0.517
Cl -2.227 1.082 1.932
C -1.553 0.127 -1.624
H -0.556 -2.051 -0.606
H 1.159 0.072 -1.956
C -1.462 -0.441 1.361
C 0.212 -1.650 0.058
C -0.482 0.684 -0.700
H 2.876 1.216 1.253
H -3.564 0.196 -1.934
C 0.892 0.404 1.376
H 2.635 -0.196 0.251
H -0.849 1.629 -0.288
H -3.020 1.154 -0.591
H 2.757 1.807 -1.183
C 2.159 0.726 0.593
O -1.307 -0.662 -2.520
H -1.217 -1.000 2.259
H 1.493 2.585 -0.247

Rotational constants (GHz): 0.712, 0.648, 0.541